**Geometry (computed, gas phase, Å, at the energy minimum)**

CN[C@H]1C[C@H](F)C[C@]1(N)[C@H](O)c1cnccc1C(N)=O, C13H19FN4O2:

Rotational constants (GHz): 0.520, 0.258, 0.209

39
CN[C@H]1C[C@H](F)C[C@]1(N)[C@H](O)c1cnccc1C(N)=O C13H19FN4O2
C 0.33 -1.39 -3.83
N 0.63 -0.94 -2.48
C -0.40 -1.30 -1.51
C -0.54 -2.77 -1.14
C -1.42 -2.72 0.10
F -2.76 -2.65 -0.32
C -1.07 -1.40 0.81
C -0.16 -0.61 -0.15
N 1.23 -0.85 0.23
C -0.54 0.88 -0.25
O 0.26 1.54 -1.22
C -0.52 1.61 1.08
C -1.77 1.88 1.64
N -1.99 2.43 2.83
C -0.90 2.73 3.56
C 0.39 2.50 3.11
C 0.61 1.96 1.85
C 2.07 1.81 1.50
N 2.46 2.31 0.31
O 2.84 1.34 2.32
H -0.57 -0.90 -4.18
H 0.18 -2.47 -3.90
H 1.15 -1.12 -4.49
H 1.50 -1.35 -2.16
H -1.36 -0.94 -1.91
H -0.99 -3.40 -1.91
H 0.44 -3.17 -0.87
H -1.35 -3.59 0.74
H -2.00 -0.87 1.01
H -0.58 -1.57 1.76
H 1.84 -0.18 -0.23
H 1.37 -0.73 1.22
H -1.58 0.90 -0.59
H 0.47 0.87 -1.90
H -2.66 1.64 1.07
H -1.08 3.16 4.53
H 1.24 2.75 3.73
H 1.78 2.41 -0.43
H 3.43 2.19 0.07

CN[C@H]1C[C@H](F)N[C@H]2SCNC[C@H]21, C8H16FN3S:

Rotational constants (GHz): 0.956, 0.635, 0.491

29
CN[C@H]1C[C@H](F)N[C@H]2SCNC[C@H]21 C8H16FN3S
C -0.91 -1.04 2.57
N -0.12 -0.61 1.43
C -0.81 -0.76 0.14
C -2.07 0.10 -0.03
C -1.73 1.55 -0.27
F -2.88 2.26 -0.53
N -0.90 1.67 -1.44
C 0.35 0.95 -1.36
S 1.51 1.75 -0.16
C 2.85 0.49 -0.32
N 2.44 -0.86 -0.07
C 1.42 -1.32 -1.00
C 0.11 -0.52 -1.06
H -1.84 -0.47 2.73
H -0.31 -0.95 3.47
H -1.18 -2.09 2.45
H 0.19 0.35 1.54
H -1.12 -1.81 0.10
H -2.73 0.03 0.84
H -2.63 -0.24 -0.90
H -1.29 2.01 0.62
H -0.73 2.65 -1.64
H 0.84 1.03 -2.34
H 3.25 0.56 -1.33
H 3.62 0.79 0.39
H 2.06 -0.94 0.87
H 1.87 -1.32 -2.00
H 1.19 -2.36 -0.76
H -0.44 -0.89 -1.93